Calculated reaction enthalpies from bond strengths (isolated molecules, 298.15 K, bond dissociation enthalpies in kJ/mol, from a machine-learned potential, ±2 kJ/mol):

O=S(=O)(CBr)NCCc1ccccc1 + chloromethane (CCl) -> toluene (Cc1ccccc1) + O=S(=O)(CBr)NCCCl: ΔH -1 kJ/mol
  broken: C-C in O=S(=O)(CBr)NCCc1ccccc1 441, C-Cl in chloromethane (CCl) 350
  formed: C-C in toluene (Cc1ccccc1) 431, C-Cl in O=S(=O)(CBr)NCCCl 361

O=S(=O)(CBr)NCCl + hydrogen sulfide (S) -> O=S(=O)(CS)NCCl + hydrogen bromide (Br): ΔH -20 kJ/mol
  broken: C-Br in O=S(=O)(CBr)NCCl 287, S-H in hydrogen sulfide (S) 380
  formed: C-S in O=S(=O)(CS)NCCl 322, Br-H in hydrogen bromide (Br) 365